# Proton affinity by substituent (calculated, gas phase, 298.15 K, ±0.02 eV)

substituent: molecule | product | proton affinity (eV)
trifluoromethyl: CC(C)N1CCOC(C(F)(F)F)C1 | CC(C)[NH+]1CCOC(C(F)(F)F)C1 | 9.725
fluoro: CC(C)N1CCOC(F)C1 | CC(C)[NH+]1CCOC(F)C1 | 9.884
chloro: CC(C)N1CCOC(Cl)C1 | CC(C)[NH+]1CCOC(Cl)C1 | 9.910
vinyl: C=CC1CN(C(C)C)CCO1 | C=CC1C[NH+](C(C)C)CCO1 | 10.009
carboxy: CC(C)N1CCOC(C(=O)O)C1 | CC(C)[NH+]1CCOC(C(=O)O)C1 | 10.029
ethynyl: C#CC1CN(C(C)C)CCO1 | C#CC1C[NH+](C(C)C)CCO1 | 10.038
methyl: CC1CN(C(C)C)CCO1 | CC1C[NH+](C(C)C)CCO1 | 10.048
phenyl: CC(C)N1CCOC(c2ccccc2)C1 | CC(C)[NH+]1CCOC(c2ccccc2)C1 | 10.055
cyclopropyl: CC(C)N1CCOC(C2CC2)C1 | CC(C)[NH+]1CCOC(C2CC2)C1 | 10.087
acetoxy: CC(=O)OC1CN(C(C)C)CCO1 | CC(=O)OC1C[NH+](C(C)C)CCO1 | 10.146
methoxy: COC1CN(C(C)C)CCO1 | COC1C[NH+](C(C)C)CCO1 | 10.185
hydroxymethyl: CC(C)N1CCOC(CO)C1 | CC(C)[NH+]1CCOC(CO)C1 | 10.202